Bond dissociation enthalpies (computed, gas phase, 298.15 K, machine-learned potential, ±0.5 kcal/mol):

CCCC(=O)OCOC

bond: radicals formed | bond dissociation enthalpy (kcal/mol)
C-O: CCCC(=O)OC[O] + [CH3] | 82.8
C-C: [CH2]C + [CH2]C(=O)OCOC | 86.2
C-O: [CH2]OC(=O)CCC + C[O] | 88.9
C-O: CCCC([O])=O + [CH2]OC | 89.6
C-C: [CH3] + [CH2]CC(=O)OCOC | 89.8
C-C: [CH2]CC + COCO[C]=O | 92.7
C-H: CC[CH]C(=O)OCOC + [H] | 94.2
C-O: CCC[C]=O + COC[O] | 96.8
C-H: CCCC(=O)O[CH]OC + [H] | 98.3
C-H: [CH2]OCOC(=O)CCC + [H] | 98.5
C-H: C[CH]CC(=O)OCOC + [H] | 99.9
C-H: [CH2]CCC(=O)OCOC + [H] | 101.9

CC1COC(Br)C1

C-Br: CC1C[CH]OC1 + [Br] | 69.4
C-C: [CH3] + BrC1C[CH]CO1 | 88.3
C-H: CC1[CH]C(Br)OC1 + [H] | 95.5
C-H: CC1[CH]OC(Br)C1 + [H] | 95.7
C-H: C[C]1COC(Br)C1 + [H] | 96.5
C-H: CC1CO[C](Br)C1 + [H] | 96.8
C-H: [CH2]C1COC(Br)C1 + [H] | 101.6

CN(C)CPC(F)(F)F

C-P: [CH2]N(C)C + FC(F)(F)[PH] | 64.0
C-P: CN(C)C[PH] + F[C](F)F | 74.0
C-N: C[N]C + [CH2]PC(F)(F)F | 74.4
C-N: [CH3] + C[N]CPC(F)(F)F | 78.1
P-H: CN(C)C[P]C(F)(F)F + [H] | 81.5
C-H: CN(C)[CH]PC(F)(F)F + [H] | 85.2
C-H: [CH2]N(C)CPC(F)(F)F + [H] | 91.6
C-F: CN(C)CP[C](F)F + [F] | 121.3